Conformers of O=C(CF)C[C@@H](O)C(F)(F)F, calculated (gas phase, atoms numbered as in the SMILES, hydrogens last, ±0.1 kcal/mol)

conformer: shape, relative energy (kcal/mol)
- 1: O1-C2-C3-F4 178°; O1-C2-C5-C6 -2°; C2-C5-C6-O7 63°; C5-C6-O7-H17 -70°; C5-C6-C8-F9 -61°; hydrogen bond O7-H···O1 2.15 Å, 0.00
- 2: O1-C2-C3-F4 173°; O1-C2-C5-C6 17°; C2-C5-C6-O7 -48°; C5-C6-O7-H17 48°; C5-C6-C8-F9 -61°; hydrogen bond O7-H···O1 1.93 Å, 0.94
- 3: O1-C2-C3-F4 0°; O1-C2-C5-C6 -4°; C2-C5-C6-O7 63°; C5-C6-O7-H17 -68°; C5-C6-C8-F9 179°; hydrogen bond O7-H···O1 2.14 Å, 1.81
- 4: O1-C2-C3-F4 -172°; O1-C2-C5-C6 -12°; C2-C5-C6-O7 151°; C5-C6-O7-H17 -176°; C5-C6-C8-F9 -61°, 2.14
- 5: O1-C2-C3-F4 -159°; O1-C2-C5-C6 -125°; C2-C5-C6-O7 52°; C5-C6-O7-H17 -178°; C5-C6-C8-F9 -56°, 2.15